## Tautomeric equilibria (computed, isolated molecules, 298.15 K, machine-learned potential, ±0.6 kcal/mol)

| tautomer A | tautomer B | ΔH (A to B) (kcal/mol) | ΔG (A to B) (kcal/mol) | B at equilibrium (%) |
| --- | --- | --- | --- | --- |
| CC(C)(C)C1CC(S(C)(=O)=O)C(=O)O1 | CC(C)(C)C1CC(S(C)(=O)=O)=C(O)O1 | 14.9 | 15.3 | <1 |